Reaction enthalpies from bond strengths (computed, gas phase, 298.15 K, bond dissociation enthalpies in kcal/mol, from a machine-learned potential, ±0.6 kcal/mol)

CC(=O)NC1CCC(C(F)(F)F)C1 + chloromethane, CCl → N-methylacetamide, CNC(C)=O + FC(F)(F)C1CCC(Cl)C1; broken N-C in CC(=O)NC1CCC(C(F)(F)F)C1 94.4, C-Cl in chloromethane, CCl 83.6; formed N-C in N-methylacetamide, CNC(C)=O 94.3, C-Cl in FC(F)(F)C1CCC(Cl)C1 83.6; ΔH 178.0 - 177.9 = 0.1 kcal/mol

CC(=O)NC1CCC(N)C1 + hydrogen chloride, Cl → NCl + acetamidocyclopentane, CC(=O)NC1CCCC1; broken N-C in CC(=O)NC1CCC(N)C1 86.2, Cl-H in hydrogen chloride, Cl 103.0; formed N-Cl in NCl 61.3, C-H in acetamidocyclopentane, CC(=O)NC1CCCC1 96.0; ΔH 189.2 - 157.3 = 31.9 kcal/mol

CC(=O)NC1CCC(NC(C)=O)C1 + hydrogen, [H][H] → CC(=O)NC1CCC(N)C1 + acetaldehyde, CC=O; broken N-C in CC(=O)NC1CCC(NC(C)=O)C1 97.9, H-H in hydrogen, [H][H] 104.1; formed N-H in CC(=O)NC1CCC(N)C1 100.5, C-H in acetaldehyde, CC=O 89.1; ΔH 202.0 - 189.6 = 12.4 kcal/mol